Vibrations of CN(c1cccc2ccccc12)[C@@]12CCO[C@H]1SC[C@@H]2S(N)(=O)=O, C17H20N2O3S2, calculated (isolated molecules, harmonic)

Frequencies (harmonic, cm-1): 29, 41, 54, 62, 85, 107, 128, 139, 160, 169, 179, 193, 206, 216, 229, 250, 268, 280, 313, 338, 358, 376, 405, 420, 451, 465, 471, 478, 492, 521, 535, 547, 564, 592, 599, 627, 667, 674, 676, 731, 735, 748, 775, 789, 795, 803, 814, 816, 884, 885, 891, 907, 914, 934, 956, 978, 979, 988, 994, 1006, 1013, 1037, 1057, 1071, 1086, 1095, 1122, 1139, 1149, 1160, 1165, 1171, 1174, 1182, 1188, 1190, 1226, 1240, 1246, 1261, 1268, 1277, 1293, 1301, 1315, 1338, 1348, 1375, 1378, 1398, 1407, 1426, 1431, 1466, 1474, 1480, 1495, 1497, 1505, 1517, 1526, 1547, 1592, 1624, 1636, 1668, 3002, 3005, 3046, 3084, 3098, 3112, 3114, 3121, 3144, 3155, 3161, 3174, 3178, 3185, 3196, 3197, 3206, 3218, 3538, 3652
Zero-point energy: 932.1 kJ/mol
Entropy at 298.15 K (vibrations below 60 cm^-1 counted as 60): 624.7 J/(mol K)
Rotational constants (GHz): 0.338, 0.171, 0.150